**Effects of one substituent, computed (isolated molecules, 298.15 K, from a machine-learned potential, ±0.03 eV)**

Bond dissociation enthalpy:

{"substituent": "tert-butyl", "molecule": "CC(=O)c1cccc2cc(C(C)(C)C)[nH]c12", "product": "CC(=O)c1cccc2[c]c(C(C)(C)C)[nH]c12 + [H]", "bond_dissociation_enthalpy_ev": 5.185}
{"substituent": "phenyl", "molecule": "CC(=O)c1cccc2cc(-c3ccccc3)[nH]c12", "product": "CC(=O)c1cccc2[c]c(-c3ccccc3)[nH]c12 + [H]", "bond_dissociation_enthalpy_ev": 5.189}
{"substituent": "acetyl", "molecule": "CC(=O)c1cc2cccc(C(C)=O)c2[nH]1", "product": "CC(=O)c1[c]c2cccc(C(C)=O)c2[nH]1 + [H]", "bond_dissociation_enthalpy_ev": 5.195}
{"substituent": "ethyl", "molecule": "CCc1cc2cccc(C(C)=O)c2[nH]1", "product": "CCc1[c]c2cccc(C(C)=O)c2[nH]1 + [H]", "bond_dissociation_enthalpy_ev": 5.197}
{"substituent": "cyclopropyl", "molecule": "CC(=O)c1cccc2cc(C3CC3)[nH]c12", "product": "CC(=O)c1cccc2[c]c(C3CC3)[nH]c12 + [H]", "bond_dissociation_enthalpy_ev": 5.198}
{"substituent": "aminomethyl", "molecule": "CC(=O)c1cccc2cc(CN)[nH]c12", "product": "CC(=O)c1cccc2[c]c(CN)[nH]c12 + [H]", "bond_dissociation_enthalpy_ev": 5.202}
{"substituent": "H", "molecule": "CC(=O)c1cccc2cc[nH]c12", "product": "CC(=O)c1cccc2[c]c[nH]c12 + [H]", "bond_dissociation_enthalpy_ev": 5.207}
{"substituent": "dimethylamino", "molecule": "CC(=O)c1cccc2cc(N(C)C)[nH]c12", "product": "CC(=O)c1cccc2[c]c(N(C)C)[nH]c12 + [H]", "bond_dissociation_enthalpy_ev": 5.210}
{"substituent": "vinyl", "molecule": "C=Cc1cc2cccc(C(C)=O)c2[nH]1", "product": "C=Cc1[c]c2cccc(C(C)=O)c2[nH]1 + [H]", "bond_dissociation_enthalpy_ev": 5.211}
{"substituent": "methylthio", "molecule": "CSc1cc2cccc(C(C)=O)c2[nH]1", "product": "CSc1[c]c2cccc(C(C)=O)c2[nH]1 + [H]", "bond_dissociation_enthalpy_ev": 5.211}
{"substituent": "formyl", "molecule": "CC(=O)c1cccc2cc(C=O)[nH]c12", "product": "CC(=O)c1cccc2[c]c(C=O)[nH]c12 + [H]", "bond_dissociation_enthalpy_ev": 5.218}
{"substituent": "acetamido", "molecule": "CC(=O)Nc1cc2cccc(C(C)=O)c2[nH]1", "product": "CC(=O)Nc1[c]c2cccc(C(C)=O)c2[nH]1 + [H]", "bond_dissociation_enthalpy_ev": 5.230}
{"substituent": "amino", "molecule": "CC(=O)c1cccc2cc(N)[nH]c12", "product": "CC(=O)c1cccc2[c]c(N)[nH]c12 + [H]", "bond_dissociation_enthalpy_ev": 5.230}
{"substituent": "mercapto", "molecule": "CC(=O)c1cccc2cc(S)[nH]c12", "product": "CC(=O)c1cccc2[c]c(S)[nH]c12 + [H]", "bond_dissociation_enthalpy_ev": 5.230}
{"substituent": "ethynyl", "molecule": "C#Cc1cc2cccc(C(C)=O)c2[nH]1", "product": "C#Cc1[c]c2cccc(C(C)=O)c2[nH]1 + [H]", "bond_dissociation_enthalpy_ev": 5.236}
{"substituent": "methoxycarbonyl", "molecule": "COC(=O)c1cc2cccc(C(C)=O)c2[nH]1", "product": "COC(=O)c1[c]c2cccc(C(C)=O)c2[nH]1 + [H]", "bond_dissociation_enthalpy_ev": 5.238}
{"substituent": "carboxy", "molecule": "CC(=O)c1cccc2cc(C(=O)O)[nH]c12", "product": "CC(=O)c1cccc2[c]c(C(=O)O)[nH]c12 + [H]", "bond_dissociation_enthalpy_ev": 5.242}
{"substituent": "cyano", "molecule": "CC(=O)c1cccc2cc(C#N)[nH]c12", "product": "CC(=O)c1cccc2[c]c(C#N)[nH]c12 + [H]", "bond_dissociation_enthalpy_ev": 5.252}
{"substituent": "bromo", "molecule": "CC(=O)c1cccc2cc(Br)[nH]c12", "product": "CC(=O)c1cccc2[c]c(Br)[nH]c12 + [H]", "bond_dissociation_enthalpy_ev": 5.255}
{"substituent": "chloro", "molecule": "CC(=O)c1cccc2cc(Cl)[nH]c12", "product": "CC(=O)c1cccc2[c]c(Cl)[nH]c12 + [H]", "bond_dissociation_enthalpy_ev": 5.262}

Deprotonation enthalpy:

{"substituent": "carbamoyl", "molecule": "NC(=O)CC(=O)OC(=O)CC(F)(F)F", "product": "NC(=O)CC(=O)OC(=O)[CH-]C(F)(F)F", "deprotonation_enthalpy_ev": 14.275}
{"substituent": "acetamido", "molecule": "CC(=O)NCC(=O)OC(=O)CC(F)(F)F", "product": "CC(=O)NCC(=O)OC(=O)[CH-]C(F)(F)F", "deprotonation_enthalpy_ev": 14.283}
{"substituent": "4-chlorophenyl", "molecule": "O=C(Cc1ccc(Cl)cc1)OC(=O)CC(F)(F)F", "product": "O=C([CH-]C(F)(F)F)OC(=O)Cc1ccc(Cl)cc1", "deprotonation_enthalpy_ev": 14.424}
{"substituent": "oxiranyl", "molecule": "O=C(CC1CO1)OC(=O)CC(F)(F)F", "product": "O=C([CH-]C(F)(F)F)OC(=O)CC1CO1", "deprotonation_enthalpy_ev": 14.551}
{"substituent": "2-oxopropyl", "molecule": "CC(=O)CCC(=O)OC(=O)CC(F)(F)F", "product": "CC(=O)CCC(=O)OC(=O)[CH-]C(F)(F)F", "deprotonation_enthalpy_ev": 14.554}
{"substituent": "H", "molecule": "CC(=O)OC(=O)CC(F)(F)F", "product": "CC(=O)OC(=O)[CH-]C(F)(F)F", "deprotonation_enthalpy_ev": 14.584}